Bond strengths (calculated, gas phase, 298.15 K, machine-learned potential, ±0.5 kcal/mol)

CC(=O)c1cc(C(=O)O)n[nH]1

bond	radicals formed	bond dissociation enthalpy (kcal/mol)
C-C	[CH3] (methyl radical) + O=[C]c1cc(C(=O)O)n[nH]1	89.3
C-H	[CH2]C(=O)c1cc(C(=O)O)n[nH]1 + [H] (hydrogen atom)	96.2
C-C	C[C]=O (acetyl radical) + O=C(O)c1c[c][nH]n1	107.2
C-O	CC(=O)c1cc([C]=O)n[nH]1 + [OH] (hydroxyl radical)	109.6
C-C	CC(=O)c1c[c]n[nH]1 + O=[C]O	110.5
O-H	CC(=O)c1cc(C([O])=O)n[nH]1 + [H] (hydrogen atom)	110.9
N-H	CC(=O)C1=CC(C(=O)O)=N[N]1 + [H] (hydrogen atom)	113.4
C-H	CC(=O)c1[c]c(C(=O)O)n[nH]1 + [H] (hydrogen atom)	122.5

CC(=O)c1cc(C(C)C)n[nH]1

bond	radicals formed	bond dissociation enthalpy (kcal/mol)
C-C	C[CH]c1cc(C(C)=O)[nH]n1 + [CH3] (methyl radical)	78.7
C-H	C[C](C)c1cc(C(C)=O)[nH]n1 + [H] (hydrogen atom)	87.4
C-C	[CH3] (methyl radical) + CC(C)c1cc([C]=O)[nH]n1	87.9
C-H	[CH2]C(=O)c1cc(C(C)C)n[nH]1 + [H] (hydrogen atom)	96.2
C-H	[CH2]C(C)c1cc(C(C)=O)[nH]n1 + [H] (hydrogen atom)	101.9
C-C	C[C]=O (acetyl radical) + CC(C)c1c[c][nH]n1	106.8
N-H	CC(=O)C1=CC(C(C)C)=N[N]1 + [H] (hydrogen atom)	107.4
C-C	CC(=O)c1c[c]n[nH]1 + C[CH]C (isopropyl radical)	107.7
C-H	CC(=O)c1[c]c(C(C)C)n[nH]1 + [H] (hydrogen atom)	120.0

CC(=O)c1cc(C(F)(F)F)n[nH]1

bond	radicals formed	bond dissociation enthalpy (kcal/mol)
C-C	[CH3] (methyl radical) + O=[C]c1cc(C(F)(F)F)n[nH]1	89.0
C-H	[CH2]C(=O)c1cc(C(F)(F)F)n[nH]1 + [H] (hydrogen atom)	96.3
C-C	C[C]=O (acetyl radical) + FC(F)(F)c1c[c][nH]n1	107.2
N-H	CC(=O)C1=CC(C(F)(F)F)=N[N]1 + [H] (hydrogen atom)	113.0
C-C	CC(=O)c1c[c]n[nH]1 + F[C](F)F	113.6
C-F	CC(=O)c1cc([C](F)F)n[nH]1 + [F] (fluorine atom)	121.3
C-H	CC(=O)c1[c]c(C(F)(F)F)n[nH]1 + [H] (hydrogen atom)	121.9